# Molecules in contact, computed (isolated molecules, best geometry found, against the relaxed molecules far apart, ±0.1 kcal/mol)

pair	interaction energy (kcal/mol)	closest contact
C=C(O)COC with pyrrole (c1cc[nH]c1)	-5.7	O···H 2.00 Å